Enthalpies of isomers of C15H23N5O2S (computed, gas phase, 298.15 K, machine-learned potential, ±0.3 kcal/mol)

{"isomer": "C[C@H]1C[C@@H](Oc2sncc2Nc2nnco2)NC[C@H]1C(C)(C)C", "enthalpy_above_the_lowest_of_these_kcal_per_mol": 0.0}
{"isomer": "C[C@H]1C[C@H](Oc2sncc2Nc2nnco2)NC[C@H]1C(C)(C)C", "enthalpy_above_the_lowest_of_these_kcal_per_mol": 0.6}
{"isomer": "C[C@H]1C[C@H](Oc2sncc2Nc2nnco2)NC[C@@H]1C(C)(C)C", "enthalpy_above_the_lowest_of_these_kcal_per_mol": 0.5}
{"isomer": "C[C@H]1C[C@@H](Oc2sncc2Nc2nnco2)NC[C@@H]1C(C)(C)C", "enthalpy_above_the_lowest_of_these_kcal_per_mol": 0.7}